## Reaction thermochemistry, computed (isolated molecules, 298.15 K, from a machine-learned potential, ±0.6 kcal/mol)

{"reaction": "OCN1CCC(F)CC1 = O=CN1CCC(F)CC1 + hydrogen ([H][H])", "heat_of_reaction_kcal_per_mol": 1.4}
{"reaction": "OCN1CCC(F)CC1 + chlorine (ClCl) = OC(Cl)N1CCC(F)CC1 + hydrogen chloride (Cl)", "heat_of_reaction_kcal_per_mol": -36.4}
{"reaction": "OCN1CCC(F)CC1 + chlorine (ClCl) = OCN1CCC(F)(Cl)CC1 + hydrogen chloride (Cl)", "heat_of_reaction_kcal_per_mol": -33.0}
{"reaction": "ClC1C2CC12 + hydrogen ([H][H]) = CC1CC1Cl", "heat_of_reaction_kcal_per_mol": -45.2}
{"reaction": "ClC1C2CC12 + chlorine (ClCl) = ClC1C2CC12Cl + hydrogen chloride (Cl)", "heat_of_reaction_kcal_per_mol": -26.2}
{"reaction": "ClC1C2CC12 + hydrogen ([H][H]) = chloromethylcyclopropane (ClCC1CC1)", "heat_of_reaction_kcal_per_mol": -45.7}
{"reaction": "C=CCOCOC(C)=O + water (O) = C=CCOCO + acetic acid (CC(=O)O)", "heat_of_reaction_kcal_per_mol": 0.4}
{"reaction": "C=CCOCOC(C)=O + 1,3-butadiene (C=CC=C) = CC(=O)OCOCC1CC=CCC1", "heat_of_reaction_kcal_per_mol": -40.3}
{"reaction": "C=CCOCOC(C)=O + hydrogen bromide (Br) = CC(=O)OCOCCCBr", "heat_of_reaction_kcal_per_mol": -19.3}
{"reaction": "C=CCOCOC(C)=O + hydrogen bromide (Br) = CC(=O)OCOCC(C)Br", "heat_of_reaction_kcal_per_mol": -20.1}